**Calculated acidities (isolated molecules, 298.15 K, ±2 kJ/mol)**

COOC(=O)Cc1ccc(C(F)(F)F)cc1

ion formed: atom | deprotonation enthalpy (kJ/mol)
COOC(=O)[CH-]c1ccc(C(F)(F)F)cc1: C | 1416

C#CCC(CCN)C1CC1

[C-]#CCC(CCN)C1CC1: C | 1580
C#CCC(CC[NH-])C1CC1: N | 1637